Enthalpies of homolysis, computed (isolated molecules, 298.15 K, some bonds left out, ±0.5 kcal/mol):

**C=CCC(=O)OC=C**

bond  radicals formed          enthalpy of homolysis (kcal/mol)
C-O   C=CC[C]=O + C=C[O]       76.0
C-C   [CH2]C=C + C=CO[C]=O     78.6
C-H   C=C[CH]C(=O)OC=C + [H]   81.1
C-C   [CH]=C + [CH2]C(=O)OC=C  96.0
C-O   C=CCC([O])=O + [CH]=C    100.8
C-H   C=[C]CC(=O)OC=C + [H]    109.5
C-H   [CH]=CCC(=O)OC=C + [H]   111.3
C-H   C=[C]OC(=O)CC=C + [H]    112.9
C-H   [CH]=COC(=O)CC=C + [H]   114.1

**CSc1cocc1C(F)(F)F**

bond  radicals formed              enthalpy of homolysis (kcal/mol)
C-S   [CH3] + FC(F)(F)c1cocc1[S]   66.5
C-S   C[S] + FC(F)(F)c1[c]coc1     93.3
C-H   [CH2]Sc1cocc1C(F)(F)F + [H]  95.5
C-C   CSc1[c]coc1 + F[C](F)F       117.3
C-H   CSc1co[c]c1C(F)(F)F + [H]    120.6
C-F   CSc1cocc1[C](F)F + [F]       121.2
C-H   CSc1[c]occ1C(F)(F)F + [H]    121.4

**C=CCCC(C(=O)O)c1ccc(C(F)(F)F)cc1**

bond  radicals formed                              enthalpy of homolysis (kcal/mol)
C-C   [CH2]CC=C + O=C(O)[CH]c1ccc(C(F)(F)F)cc1     75.1
C-C   [CH2]C=C + [CH2]C(C(=O)O)c1ccc(C(F)(F)F)cc1  76.8
C-C   C=CCC[CH]c1ccc(C(F)(F)F)cc1 + O=[C]O         80.3
C-H   C=C[CH]CC(C(=O)O)c1ccc(C(F)(F)F)cc1 + [H]    85.8
C-H   C=CCC[C](C(=O)O)c1ccc(C(F)(F)F)cc1 + [H]     86.6
C-C   C=CCC[CH]C(=O)O + FC(F)(F)c1cc[c]cc1         96.6
C-H   C=CC[CH]C(C(=O)O)c1ccc(C(F)(F)F)cc1 + [H]    99.9
C-C   [CH]=C + [CH2]CC(C(=O)O)c1ccc(C(F)(F)F)cc1   101.3
C-H   C=[C]CCC(C(=O)O)c1ccc(C(F)(F)F)cc1 + [H]     107.8
C-O   C=CCCC([C]=O)c1ccc(C(F)(F)F)cc1 + [OH]       109.5
O-H   C=CCCC(C([O])=O)c1ccc(C(F)(F)F)cc1 + [H]     110.0
C-C   C=CCCC(C(=O)O)c1cc[c]cc1 + F[C](F)F          110.7
C-H   [CH]=CCCC(C(=O)O)c1ccc(C(F)(F)F)cc1 + [H]    111.3
C-H   C=CCCC(C(=O)O)c1[c]cc(C(F)(F)F)cc1 + [H]     113.7
C-H   C=CCCC(C(=O)O)c1c[c]c(C(F)(F)F)cc1 + [H]     114.1
C-F   C=CCCC(C(=O)O)c1ccc([C](F)F)cc1 + [F]        119.2

**CC(=O)NCNCCc1ccccc1**

bond  radicals formed                enthalpy of homolysis (kcal/mol)
C-N   [CH2]NC(C)=O + [NH]CCc1ccccc1  79.6
C-N   CC(=O)NC[NH] + [CH2]Cc1ccccc1  84.9
C-H   CC(=O)NCNC[CH]c1ccccc1 + [H]   88.5
C-C   [CH3] + O=[C]NCNCCc1ccccc1     88.9
C-N   CC([NH])=O + [CH2]NCCc1ccccc1  90.2
C-H   CC(=O)NCN[CH]Cc1ccccc1 + [H]   90.4
C-H   CC(=O)N[CH]NCCc1ccccc1 + [H]   92.4
N-H   CC(=O)NC[N]CCc1ccccc1 + [H]    95.0
C-N   C[C]=O + [NH]CNCCc1ccccc1      97.4
C-H   [CH2]C(=O)NCNCCc1ccccc1 + [H]  97.9
C-C   [CH2]CNCNC(C)=O + [c]1ccccc1   102.8
N-H   CC(=O)[N]CNCCc1ccccc1 + [H]    107.1
C-H   CC(=O)NCNCCc1[c]cccc1 + [H]    112.1
C-H   CC(=O)NCNCCc1c[c]ccc1 + [H]    112.4
C-H   CC(=O)NCNCCc1cc[c]cc1 + [H]    112.7

**CC(=O)CCC(C)OC(=O)CBr**

bond  radicals formed                   enthalpy of homolysis (kcal/mol)
C-Br  [CH2]C(=O)OC(C)CCC(C)=O + [Br]    64.3
C-C   C[C]=O + [CH2]CC(C)OC(=O)CBr      85.3
C-C   [CH3] + CC(CC[C]=O)OC(=O)CBr      85.7
C-C   [CH2]C(C)=O + [CH2]C(C)OC(=O)CBr  87.0
C-C   CC(=O)CCC(C)O[C]=O + [CH2]Br      88.8
C-C   [CH2]CC(C)=O + C[CH]OC(=O)CBr     91.2
C-C   CC(=O)CC[CH]OC(=O)CBr + [CH3]     91.4
C-H   CC(=O)[CH]CC(C)OC(=O)CBr + [H]    92.5
C-O   C[CH]CCC(C)=O + [O]C(=O)CBr       93.8
C-H   CC(=O)CCC(C)OC(=O)[CH]Br + [H]    93.8
C-H   [CH2]C(=O)CCC(C)OC(=O)CBr + [H]   96.6
C-O   CC(=O)CCC(C)[O] + O=[C]CBr        99.2
C-H   C[C](CCC(C)=O)OC(=O)CBr + [H]     99.9
C-H   CC(=O)C[CH]C(C)OC(=O)CBr + [H]    100.8
C-H   [CH2]C(CCC(C)=O)OC(=O)CBr + [H]   103.1

**COC1CCC(O)C1**

bond  radicals formed         enthalpy of homolysis (kcal/mol)
C-O   [CH3] + [O]C1CCC(O)C1   83.3
C-O   C[O] + OC1C[CH]CC1      85.8
C-O   COC1C[CH]CC1 + [OH]     95.0
C-H   COC1CC[C](O)C1 + [H]    95.7
C-H   [CH2]OC1CCC(O)C1 + [H]  95.9
C-H   CO[C]1CCC(O)C1 + [H]    96.3
C-H   COC1[CH]CC(O)C1 + [H]   97.1
C-H   COC1C[CH]C(O)C1 + [H]   97.4
C-H   COC1[CH]C(O)CC1 + [H]   100.5
O-H   COC1CCC([O])C1 + [H]    106.3

**CN(C)CC=CN**

bond  radicals formed       enthalpy of homolysis (kcal/mol)
C-N   C[N]C + [CH2]C=CN     64.4
C-N   [CH3] + C[N]CC=CN     79.9
C-H   CN(C)[CH]C=CN + [H]   81.6
N-H   CN(C)CC=C[NH] + [H]   89.4
C-H   [CH2]N(C)CC=CN + [H]  93.8
C-C   [CH2]N(C)C + [CH]=CN  96.1
C-N   [CH]=CCN(C)C + [NH2]  104.3
C-H   CN(C)CC=[C]N + [H]    108.3
C-H   CN(C)C[C]=CN + [H]    112.9

**O=CCOC(=O)C(O)Cc1ccccc1**

bond  radicals formed                    enthalpy of homolysis (kcal/mol)
C-C   O=CCOC(=O)[CH]O + [CH2]c1ccccc1    64.7
C-C   [CH]=O + [CH2]OC(=O)C(O)Cc1ccccc1  81.2
C-O   [CH2]C=O + [O]C(=O)C(O)Cc1ccccc1   81.9
C-H   O=CCOC(=O)[C](O)Cc1ccccc1 + [H]    83.7
C-H   O=C[CH]OC(=O)C(O)Cc1ccccc1 + [H]   89.2
C-H   O=[C]COC(=O)C(O)Cc1ccccc1 + [H]    89.7
C-H   O=CCOC(=O)C(O)[CH]c1ccccc1 + [H]   90.7
C-O   O=CCOC(=O)[CH]Cc1ccccc1 + [OH]     91.0
C-C   O=[C]OCC=O + O[CH]Cc1ccccc1        92.2
C-O   [O]CC=O + O=[C]C(O)Cc1ccccc1       101.7
C-C   [CH2]C(O)C(=O)OCC=O + [c]1ccccc1   104.9
O-H   [O]C(Cc1ccccc1)C(=O)OCC=O + [H]    110.1
C-H   O=CCOC(=O)C(O)Cc1[c]cccc1 + [H]    112.3
C-H   O=CCOC(=O)C(O)Cc1c[c]ccc1 + [H]    112.4
C-H   O=CCOC(=O)C(O)Cc1cc[c]cc1 + [H]    113.8